## Geometry, computed (isolated molecules, Å, at the energy minimum)

43
C16H22N2S3
C 2.922 3.169 0.260
H 1.811 0.917 -2.160
H 0.449 2.585 -0.142
H 0.423 -0.195 2.375
H -2.180 -5.302 -1.001
H 2.315 0.468 -0.561
C -2.279 -0.206 1.946
H 4.910 2.845 -1.645
C 1.871 1.285 -1.134
N -1.260 -3.469 0.989
H -1.771 -0.233 2.908
C 2.840 2.467 -1.104
C -2.126 -1.533 1.292
H 3.573 1.322 1.251
H -3.329 0.029 2.116
H 2.481 3.215 -1.818
S -1.662 1.188 0.954
H -3.643 0.545 -0.341
C 4.220 2.005 -1.561
H 4.165 1.512 -2.532
C 0.463 1.600 -0.610
C 0.921 0.382 1.597
H 4.645 1.292 -0.852
H -0.662 -4.243 1.207
H 1.780 -0.215 1.289
C -2.224 -3.391 0.035
H -4.040 -4.630 -2.494
H 2.054 3.810 0.415
N -1.201 -2.357 1.755
S 1.541 1.876 2.402
C 3.066 2.259 1.486
C -3.863 -1.752 -0.691
H 3.675 2.761 2.237
C -2.642 -4.329 -0.917
H -0.184 -0.381 -0.060
H -5.067 -2.403 -2.321
C -4.275 -2.673 -1.637
H 3.787 3.838 0.227
C -0.033 0.590 0.420
C -2.815 -2.122 0.181
C -3.678 -3.946 -1.740
H -0.252 1.638 -1.432
S -4.725 -0.216 -0.590
SMILES: C[C@@H]1CCSC[C@@H](SCc2n[nH]c3cccc(S)c23)CC1

40
C13H16F3N5O2S
O 1.319 -2.885 -0.629
N 1.341 0.821 0.520
C -0.717 -4.413 -1.126
H 3.457 1.043 0.352
C 2.670 0.284 0.299
H -1.015 -3.717 -1.904
N -1.681 1.207 0.188
H -1.661 -3.593 2.239
H -2.738 2.400 1.576
H -3.737 1.601 0.346
F 3.242 1.412 -2.578
H -0.077 -5.193 -1.532
H 2.863 -0.468 1.062
S 0.262 -3.557 0.071
C 1.145 1.375 1.849
C -2.781 2.092 0.528
C 0.730 1.524 -0.510
N 0.178 2.687 -2.301
H -0.162 -0.856 -0.697
C 2.616 2.488 -2.095
F 3.393 2.996 -1.134
H -1.580 -4.847 -0.628
N -0.994 2.378 -1.746
H 1.779 2.252 2.029
H 1.385 0.612 2.588
C -1.678 -2.619 1.768
O 0.556 -4.474 1.131
H 2.707 -0.211 -0.668
F 2.566 3.390 -3.088
C -0.682 1.668 -0.666
C -0.833 -2.327 0.701
C -2.506 -0.487 1.720
C -0.820 -1.068 0.130
C 1.239 2.199 -1.612
H -2.717 2.971 -0.104
H -3.200 0.217 2.158
N -2.517 -1.709 2.257
C -1.665 -0.091 0.667
H 0.104 1.664 1.980
H 0.206 3.231 -3.143
SMILES: CN(C)c1c(N(C)c2cncc(S(C)(=O)=O)c2)n[nH]c1C(F)(F)F

39
C15H19BrN4
H 5.461 1.062 2.627
C 4.421 1.343 2.749
N 1.440 0.747 1.012
C -2.506 -2.199 -2.626
H -2.380 0.160 -1.523
C 0.171 1.082 1.141
C -1.589 -2.445 -0.232
H -2.090 -0.560 -3.905
C 1.822 2.023 3.020
H 0.610 0.052 -1.226
H -1.846 1.706 -3.328
C -1.043 1.376 -2.670
C 2.288 1.220 1.955
H 0.238 -1.624 0.592
H -3.450 -1.744 -2.304
C -1.394 0.052 -1.997
H -0.137 1.261 -3.266
H -2.733 -2.788 -3.516
H 0.387 -2.239 -1.031
C -0.381 -0.240 -0.877
C 4.053 2.151 3.845
H -1.156 -3.703 -1.908
C -0.275 -1.681 -0.368
H 2.384 3.109 4.800
H -0.866 2.152 -1.927
H 0.010 2.891 3.844
H -2.388 -1.787 0.127
C 2.732 2.494 3.980
N -0.715 0.670 0.210
H -2.801 -3.848 -1.328
H -1.678 0.863 0.426
H 4.803 2.480 4.549
Br 0.073 -1.671 -3.816
C -1.620 -1.035 -3.046
N -0.396 1.842 2.142
H -1.469 -3.214 0.532
C 0.430 2.290 3.043
N 3.596 0.883 1.830
C -2.005 -3.129 -1.531
SMILES: C[C@@H]1[C@@H](Nc2ncc3cccnc3n2)CCCC[C@@H]1Br

39
C15H19BrN4
N 0.844 1.311 -0.660
H -1.903 -0.640 -1.163
C -2.602 -2.497 -0.336
C -2.243 -1.028 -0.204
H 2.004 5.926 -2.701
H -1.825 -4.360 -1.003
C 2.768 2.790 0.618
H 1.480 -2.815 0.356
H -3.074 -2.843 0.586
C 2.476 4.577 -1.098
H -0.853 -3.003 -1.514
C -1.416 -3.406 -0.668
C 2.160 3.325 -0.547
H -3.354 -2.582 -1.121
H -1.141 0.452 0.785
H -1.708 -2.071 2.421
H 1.693 -0.514 1.801
C 1.808 4.976 -2.227
C -0.494 -3.674 0.520
N 0.517 2.924 -2.280
C 0.533 -2.580 0.845
C -1.214 -0.635 0.851
H 0.234 -1.076 -0.659
C 1.175 2.522 -1.164
C 0.839 4.105 -2.770
H 3.230 5.198 -0.633
C -1.577 -0.999 2.284
H 0.055 -4.600 0.341
H -0.791 -0.667 2.962
Br -3.908 -0.024 0.106
C 0.177 -1.155 0.427
H -2.501 -0.507 2.580
C 1.494 0.926 0.421
N 1.221 -0.289 0.943
H 0.732 -2.593 1.921
H -1.123 -3.867 1.391
H 3.527 3.364 1.140
N 2.461 1.624 1.110
H 0.301 4.405 -3.661
SMILES: C[C@@H]1[C@H](Br)CCCC[C@@H]1Nc1ncc2cccnc2n1